Reaction enthalpies from bond strengths (computed, gas phase, 298.15 K, bond dissociation enthalpies in kJ/mol, from a machine-learned potential, ±3 kJ/mol):

N=C(CCCl)OCCc1ccccc1 + ClCl -> N=C(CCCl)OCCc1ccc(Cl)cc1 + Cl; broken C-H in N=C(CCCl)OCCc1ccccc1 472.0, Cl-Cl in ClCl 242.0; formed C-Cl in N=C(CCCl)OCCc1ccc(Cl)cc1 407.0, H-Cl in Cl 431.1; ΔH 714.0 - 838.1 = -124.1 kJ/mol